**Computed conformers (gas phase, atoms numbered as in the SMILES, hydrogens last, machine-learned potential, ±0.1 kcal/mol)**

O=C(/C=C(/O)F)Cc1ccc([N+](=O)[O-])cc1

{"conformer": "1", "shape": "O1-C2-C3-C4 177°; C3-C4-O5-H18 -1°; O1-C2-C7-C8 100°; C2-C7-C8-C9 -52°; C10-C11-N12-O13 2°", "delta_e_kcal_per_mol": 0.00}
{"conformer": "2", "shape": "O1-C2-C3-C4 179°; C3-C4-O5-H18 -180°; O1-C2-C7-C8 98°; C2-C7-C8-C9 -51°; C10-C11-N12-O13 0°", "delta_e_kcal_per_mol": 0.06}
{"conformer": "3", "shape": "O1-C2-C3-C4 -180°; C3-C4-O5-H18 -179°; O1-C2-C7-C8 95°; C2-C7-C8-C9 125°; C10-C11-N12-O13 -1°", "delta_e_kcal_per_mol": 0.08}
{"conformer": "4", "shape": "O1-C2-C3-C4 0°; C3-C4-O5-H18 179°; O1-C2-C7-C8 104°; C2-C7-C8-C9 116°; C10-C11-N12-O13 0°", "delta_e_kcal_per_mol": 0.55}
{"conformer": "5", "shape": "O1-C2-C3-C4 -180°; C3-C4-O5-H18 0°; O1-C2-C7-C8 -1°; C2-C7-C8-C9 90°; C10-C11-N12-O13 179°", "delta_e_kcal_per_mol": 0.60}

O=C(C=C(O)O)CB(O)O

{"conformer": "1", "shape": "O1-C2-C3-C4 0°; C3-C4-O5-H12 180°; C3-C4-O6-H13 0°; O1-C2-C7-B8 -50°; C2-C7-B8-O9 31°; hydrogen bond O6-H···O1 1.49 Å; hydrogen bond O9-H···O1 1.94 Å", "delta_e_kcal_per_mol": 0.00}
{"conformer": "2", "shape": "O1-C2-C3-C4 0°; C3-C4-O5-H12 180°; C3-C4-O6-H13 0°; O1-C2-C7-B8 -51°; C2-C7-B8-O9 31°; hydrogen bond O6-H···O1 1.49 Å; hydrogen bond O9-H···O1 1.95 Å", "delta_e_kcal_per_mol": 2.87}